## Reaction enthalpies from bond strengths, calculated (isolated molecules, 298.15 K, bond dissociation enthalpies in kcal/mol, machine-learned potential, ±0.6 kcal/mol)

CC(=O)NCNS(=O)(=O)CC(C)C + ClCl (chlorine) -> CCl (chloromethane) + CC(=O)NCNS(=O)(=O)CC(C)Cl
Broken: C-C in CC(=O)NCNS(=O)(=O)CC(C)C 87.2, Cl-Cl in ClCl (chlorine) 57.8
Formed: C-Cl in CCl (chloromethane) 83.6, C-Cl in CC(=O)NCNS(=O)(=O)CC(C)Cl 81.7
ΔH = 145.0 - 165.3 = -20.3 kcal/mol

CC(=O)NCNS(=O)(=O)CC=O + Cl (hydrogen chloride) -> CC(=O)NCCl + NS(=O)(=O)CC=O
Broken: C-N in CC(=O)NCNS(=O)(=O)CC=O 88.0, Cl-H in Cl (hydrogen chloride) 103.0
Formed: C-Cl in CC(=O)NCCl 77.1, N-H in NS(=O)(=O)CC=O 107.0
ΔH = 191.0 - 184.1 = 6.9 kcal/mol